**Bond strengths, calculated (gas phase, 298.15 K, machine-learned potential, ±0.02 eV)**

**NCCC1CCCC1**

bond	radicals formed	bond dissociation enthalpy (eV)
C-N	[NH2] + [CH2]CC1CCCC1	3.694
C-C	[CH2]N + [CH2]C1CCCC1	3.537
C-C	[CH2]CN + [CH]1CCCC1	3.714
N-H	[NH]CCC1CCCC1 + [H]	4.304
C-H	N[CH]CC1CCCC1 + [H]	3.981
C-H	NC[CH]C1CCCC1 + [H]	4.300
C-H	NCC[C]1CCCC1 + [H]	4.089
C-H	NCCC1[CH]CCC1 + [H]	4.188
C-H	NCCC1C[CH]CC1 + [H]	4.166

**NCCSC1CC1**

bond	radicals formed	bond dissociation enthalpy (eV)
C-N	[NH2] + [CH2]CSC1CC1	3.696
C-C	[CH2]N + [CH2]SC1CC1	3.291
C-S	[CH2]CN + [S]C1CC1	3.093
C-S	NCC[S] + [CH]1CC1	3.589
N-H	[NH]CCSC1CC1 + [H]	4.340
C-H	N[CH]CSC1CC1 + [H]	3.914
C-H	NC[CH]SC1CC1 + [H]	4.067
C-H	NCCS[C]1CC1 + [H]	4.317
C-H	NCCSC1[CH]C1 + [H]	4.724

**NCCc1cccnn1**

bond	radicals formed	bond dissociation enthalpy (eV)
C-N	[NH2] + [CH2]Cc1cccnn1	3.767
C-C	[CH2]N + [CH2]c1cccnn1	3.178
C-C	[CH2]CN + [c]1cccnn1	4.436
N-H	[NH]CCc1cccnn1 + [H]	4.363
C-H	N[CH]Cc1cccnn1 + [H]	3.935
C-H	NC[CH]c1cccnn1 + [H]	3.921
C-H	NCCc1[c]ccnn1 + [H]	4.812
C-H	NCCc1c[c]cnn1 + [H]	4.821
C-H	NCCc1cc[c]nn1 + [H]	4.720

**NCCc1cncs1**

bond	radicals formed	bond dissociation enthalpy (eV)
C-N	[NH2] + [CH2]Cc1cncs1	3.764
C-C	[CH2]N + [CH2]c1cncs1	3.020
C-C	[CH2]CN + [c]1cncs1	4.777
N-H	[NH]CCc1cncs1 + [H]	4.342
C-H	N[CH]Cc1cncs1 + [H]	3.978
C-H	NC[CH]c1cncs1 + [H]	3.812
C-H	NCCc1[c]ncs1 + [H]	4.977
C-H	NCCc1cn[c]s1 + [H]	4.813

**NCCc1nnns1**

bond	radicals formed	bond dissociation enthalpy (eV)
C-N	[NH2] + [CH2]Cc1nnns1	3.782
C-C	[CH2]N + [CH2]c1nnns1	3.211
C-C	[CH2]CN + [c]1nnns1	4.780
N-H	[NH]CCc1nnns1 + [H]	4.311
C-H	N[CH]Cc1nnns1 + [H]	3.961
C-H	NC[CH]c1nnns1 + [H]	3.845

**NCN1CCNC1F**

bond	radicals formed	bond dissociation enthalpy (eV)
C-N	[NH2] + [CH2]N1CCNC1F	3.534
C-N	[CH2]N + FC1[N]CCN1	3.421
C-F	NCN1[CH]NCC1 + [F]	5.053
N-H	[NH]CN1CCNC1F + [H]	4.406
C-H	N[CH]N1CCNC1F + [H]	3.993
C-H	NCN1[CH]CNC1F + [H]	4.022
C-H	NCN1C[CH]NC1F + [H]	4.029
N-H	NCN1CC[N]C1F + [H]	4.239
C-H	NCN1CCN[C]1F + [H]	4.237

**NCN1CCOC1Cl**

bond	radicals formed	bond dissociation enthalpy (eV)
C-N	[NH2] + [CH2]N1CCOC1Cl	3.620
C-N	[CH2]N + ClC1[N]CCO1	3.358
C-Cl	NCN1[CH]OCC1 + [Cl]	3.665
N-H	[NH]CN1CCOC1Cl + [H]	4.404
C-H	N[CH]N1CCOC1Cl + [H]	4.040
C-H	NCN1[CH]COC1Cl + [H]	4.037
C-H	NCN1C[CH]OC1Cl + [H]	4.199
C-H	NCN1CCO[C]1Cl + [H]	4.145

**NCNC1(F)CCNC1**

bond	radicals formed	bond dissociation enthalpy (eV)
C-N	[NH2] + [CH2]NC1(F)CCNC1	3.608
C-N	[CH2]N + [NH]C1(F)CCNC1	3.451
C-N	[NH]CN + F[C]1CCNC1	3.948
C-F	NCN[C]1CCNC1 + [F]	4.958
N-H	[NH]CNC1(F)CCNC1 + [H]	4.397
C-H	N[CH]NC1(F)CCNC1 + [H]	3.975
N-H	NC[N]C1(F)CCNC1 + [H]	4.193
C-H	NCNC1(F)[CH]CNC1 + [H]	4.266
C-H	NCNC1(F)C[CH]NC1 + [H]	3.978
N-H	NCNC1(F)CC[N]C1 + [H]	3.979
C-H	NCNC1(F)[CH]NCC1 + [H]	3.875